**Calculated bonds broken and formed (gas phase, 298.15 K, bond dissociation enthalpies in kJ/mol, ±1.9 kJ/mol)**

CC(O)N=O + ClCl -> Cl + O=NC(O)CCl: ΔH -106 kJ/mol
  broken: H-C in CC(O)N=O 428, Cl-Cl in ClCl 242
  formed: H-Cl in Cl 431, C-Cl in O=NC(O)CCl 345

CCC(C)N=O + OO -> CCC(CO)N=O + O: ΔH -252 kJ/mol
  broken: C-H in CCC(C)N=O 418, O-O in OO 210
  formed: C-O in CCC(CO)N=O 384, H-O in O 496

CCC(COC(C)=O)N=O + S -> CCC(S)N=O + COC(C)=O: ΔH 24 kJ/mol
  broken: C-C in CCC(COC(C)=O)N=O 245, S-H in S 380
  formed: C-S in CCC(S)N=O 185, C-H in COC(C)=O 416

CCCCN=O + ClCl -> Cl + O=NCCCCCl: ΔH -120 kJ/mol
  broken: H-C in CCCCN=O 425, Cl-Cl in ClCl 242
  formed: H-Cl in Cl 431, C-Cl in O=NCCCCCl 356

COC(=O)CC(N=O)[N+](=O)[O-] + OO -> COO + O=NC(CC(=O)O)[N+](=O)[O-]: ΔH -9 kJ/mol
  broken: O-C in COC(=O)CC(N=O)[N+](=O)[O-] 428, O-O in OO 210
  formed: O-O in COO 184, C-O in O=NC(CC(=O)O)[N+](=O)[O-] 463